Computed geometry (isolated molecules, Å, at the energy minimum)

CCO[C@H]1CC[C@H](F)[C@](C)(C(F)F)[C@H]1C(=O)O, C11H17F3O3:

Rotational constants (GHz): 0.662, 0.353, 0.348

34
CCO[C@H]1CC[C@H](F)[C@](C)(C(F)F)[C@H]1C(=O)O
H -1.304 -3.487 0.677
C -0.521 -1.814 -1.388
C 1.259 -0.555 1.089
H -1.529 -0.280 -2.489
C 1.723 3.676 1.241
H -2.995 -1.998 -0.230
H 1.921 4.265 0.348
H -0.643 0.177 1.417
H 0.422 2.095 1.885
H 0.404 1.283 -2.557
C -0.902 -1.450 0.054
O 1.625 -0.324 2.211
H 2.634 3.150 1.520
F -2.751 -0.952 1.446
C 0.421 0.433 -1.876
C 0.026 0.926 -0.496
O 2.062 -1.157 0.183
H 2.910 -1.290 0.626
C -0.649 -2.664 0.958
H 1.447 0.068 -1.837
H 0.379 -3.004 0.848
H -0.317 3.202 0.712
C 0.611 2.689 0.987
H 0.466 -2.277 -1.366
F -1.411 -2.795 -1.838
C -2.401 -1.170 0.149
H -0.187 -1.040 -3.334
H 1.449 4.350 2.052
H -0.827 -2.417 2.002
F -2.766 -0.046 -0.530
C -0.517 -0.663 -2.367
C -0.112 -0.211 0.549
H -0.942 1.431 -0.559
O 1.015 1.849 -0.087

CCO[C@H]1CC[C@H](F)[C@@](C)(C(F)F)[C@@H]1C(=O)O, C11H17F3O3:

Rotational constants (GHz): 0.661, 0.374, 0.285

34
CCO[C@H]1CC[C@H](F)[C@@](C)(C(F)F)[C@@H]1C(=O)O
H -0.305 -2.344 -0.326
C -3.074 -0.222 -0.078
H 2.188 -1.780 -0.280
C -0.718 -0.315 0.157
C -4.145 -0.126 -1.136
H 0.898 0.931 2.119
H 0.612 -0.290 -1.507
H -1.247 -2.153 1.146
H 1.634 2.213 1.179
H -0.933 0.307 1.033
C 0.039 1.692 -1.021
H -4.011 0.778 -1.726
C 1.734 1.171 1.468
C 0.459 0.299 -0.602
O 0.140 1.878 -2.345
O -1.817 -0.259 -0.732
C -0.411 -1.743 0.580
C 2.006 -1.196 0.624
C 2.950 0.703 -0.619
O -0.372 2.537 -0.268
H -3.213 -1.122 0.529
H 1.122 -2.836 1.649
H -5.130 -0.100 -0.673
H -0.147 2.784 -2.515
H 3.893 0.618 -0.084
H -4.096 -0.985 -1.802
F 3.039 -0.048 -1.751
F 3.176 -1.269 1.381
H -3.107 0.645 0.591
C 0.867 -1.805 1.407
H 0.748 -1.270 2.350
F 2.805 1.994 -1.019
C 1.763 0.269 0.233
H 2.654 1.044 2.036

CCOCS[C@H]1N[C@@H]2C[C@H](C(F)F)CC[C@@H]21, C11H19F2NOS:

Rotational constants (GHz): 0.887, 0.210, 0.195

35
CCOCS[C@H]1N[C@@H]2C[C@H](C(F)F)CC[C@@H]21
H -0.473 0.690 0.319
O -2.947 1.479 -0.383
H 2.425 -2.853 -1.026
C -3.746 1.932 0.702
S -2.207 -0.922 0.640
H -0.592 -1.573 -1.600
H -2.464 3.609 1.078
H 0.087 -1.474 2.006
C 3.714 -0.513 1.021
C 3.101 -0.935 -0.291
H 2.976 -0.302 1.792
H 2.719 -2.829 0.693
C -3.513 3.413 0.864
C -0.503 -0.400 0.286
H -4.080 -0.238 -0.623
H 1.508 -0.837 -2.560
H 3.944 -1.131 -0.957
H -2.581 -0.089 -1.571
H 0.304 -2.989 0.171
C 1.118 -0.245 -1.727
C 2.303 -2.243 -0.128
H -4.798 1.720 0.484
F 4.473 0.605 0.837
C -3.040 0.103 -0.604
N 0.468 -1.073 1.159
C 2.272 0.234 -0.854
H -3.786 3.946 -0.045
H 2.924 0.898 -1.417
C 0.129 -1.092 -0.941
H -3.471 1.389 1.609
C 0.820 -2.031 0.079
H -4.112 3.798 1.687
H 0.599 0.611 -2.164
F 4.559 -1.476 1.490
H 1.869 0.821 -0.026

Cc1ccc(CCC[C@]23CNCC[C@@H]2NC3)c(C(F)F)c1, C17H24F2N2:

Rotational constants (GHz): 0.439, 0.200, 0.191

45
Cc1ccc(CCC[C@]23CNCC[C@@H]2NC3)c(C(F)F)c1
H -0.411 3.089 0.804
C 0.815 1.723 2.492
H 1.727 -1.197 -1.131
H 1.205 2.697 2.224
H -0.525 -1.735 3.440
H -1.932 -0.823 0.575
N -0.989 -1.762 -1.803
C 0.272 1.497 -3.406
H -0.114 1.409 -4.422
F -2.464 -1.699 2.267
H 2.136 1.333 -2.551
H -1.999 2.530 1.286
H -1.475 -0.847 -3.693
H -1.736 -2.443 -1.819
H -1.469 2.440 -1.194
H 2.419 1.327 3.858
H 0.167 2.523 -3.056
N 1.684 0.948 -3.375
C -0.048 0.824 -1.012
H -2.137 0.983 -0.515
H 0.850 1.443 -0.911
H 1.817 -2.190 4.462
H 2.761 -0.787 4.967
H 0.204 -2.859 -3.195
H 0.099 -0.036 -0.363
H 0.404 -3.267 -1.489
H 1.224 -1.148 5.747
C -0.196 0.362 -2.463
H -2.318 -0.220 -2.268
H 2.355 -2.031 -2.559
C 1.506 0.948 3.419
C -2.070 -0.566 1.626
C 0.265 -2.438 -2.181
C 1.040 -0.352 -3.006
C 1.493 -1.503 -2.150
C -1.362 -0.597 -2.629
C -1.250 1.614 -0.511
C -1.038 2.200 0.891
H 0.760 -0.782 -3.976
C -0.141 -0.758 3.182
F -3.117 0.308 1.715
C -0.363 1.287 1.891
C 1.036 -0.307 3.780
C 1.752 -1.155 4.793
C -0.837 0.015 2.261